# Calculated bonds broken and formed (gas phase, 298.15 K, bond dissociation enthalpies in kcal/mol, ±0.5 kcal/mol)

CC(O)(C#N)CN + N → CN + N#CC(O)CN; broken C-C in CC(O)(C#N)CN 79.7, N-H in N 107.2; formed C-N in CN 84.2, C-H in N#CC(O)CN 86.3; ΔH 186.9 - 170.5 = 16.4 kcal/mol

C=C(C)CC(=O)CF + OO → O=C(CO)CF + C=C(C)O; broken C-C in C=C(C)CC(=O)CF 91.4, O-O in OO 50.1; formed C-O in O=C(CO)CF 88.6, C-O in C=C(C)O 109.7; ΔH 141.5 - 198.3 = -56.8 kcal/mol

COC(=O)CC(C)Br + S → CC(S)Br + COC(C)=O; broken C-C in COC(=O)CC(C)Br 85.1, S-H in S 90.9; formed C-S in CC(S)Br 71.6, C-H in COC(C)=O 98.5; ΔH 176.0 - 170.1 = 5.9 kcal/mol

CN1CCC(Cl)C1 + O → CN1CC(O)C(Cl)C1 + [H][H]; broken C-H in CN1CCC(Cl)C1 97.3, O-H in O 118.6; formed C-O in CN1CC(O)C(Cl)C1 94.1, H-H in [H][H] 104.1; ΔH 215.9 - 198.2 = 17.7 kcal/mol

COc1nnncc1C + F → CF + COc1ccnnn1; broken C-C in COc1nnncc1C 105.6, F-H in F 136.3; formed C-F in CF 110.3, C-H in COc1ccnnn1 112.8; ΔH 241.9 - 223.1 = 18.8 kcal/mol